Geometry (computed, isolated molecules, Å, at the energy minimum)

**N#Cc1occ(O[C@@H](F)C#Cn2cnnc2F)c1CCOB(O)O, C12H9BF2N4O5**

Rotational constants (GHz): 0.294, 0.230, 0.167

33
N#Cc1occ(O[C@@H](F)C#Cn2cnnc2F)c1CCOB(O)O C12H9BF2N4O5
F -2.202 1.991 0.604
H 1.886 -2.005 -0.854
H -0.132 3.512 -2.944
H 3.526 -0.998 0.656
H -2.996 -2.126 -0.204
O 1.353 1.293 2.558
F -2.545 -1.875 -2.744
C -1.978 -2.094 0.132
N -1.426 4.073 -0.040
N 0.556 -1.587 4.000
C -0.427 -1.942 1.651
C -1.240 -1.439 -2.682
C 0.252 -2.056 0.472
N -1.166 2.369 -1.429
O -1.774 -1.956 1.464
H 2.153 -3.016 0.559
N -0.763 4.521 -1.188
C -0.611 3.510 -1.982
H -0.805 -1.557 -3.670
H 2.375 -1.003 1.984
O 1.980 0.304 0.413
C -0.778 -2.147 -0.508
B 1.519 1.318 1.204
H 0.874 3.146 1.118
C -1.631 2.820 -0.222
O -0.515 -2.275 -1.844
O 1.187 2.457 0.529
C 2.465 -0.927 0.899
C 1.725 -2.069 0.221
H 1.481 0.461 3.015
C -1.176 1.104 -1.886
C 0.062 -1.766 2.966
C -1.228 -0.040 -2.250

**N#Cc1occ2c1NCCC2, C8H8N2O**

Rotational constants (GHz): 2.159, 0.907, 0.653

19
N#Cc1occ2c1NCCC2 C8H8N2O
C -0.195 0.108 1.026
H 0.084 0.350 3.224
H -1.594 -1.602 -0.704
C -1.642 0.087 0.643
C 0.843 -0.002 0.046
O 1.787 0.232 2.073
H -0.905 -0.334 -2.718
H 1.324 0.030 -1.919
H -2.034 1.107 0.626
C 3.355 0.042 0.264
H -0.938 1.168 -1.786
C 2.026 0.085 0.727
C -1.775 -0.527 -0.754
N 4.424 0.003 -0.187
C 0.442 0.239 2.217
H -2.783 -0.375 -1.135
H -2.233 -0.472 1.367
N 0.586 -0.225 -1.285
C -0.771 0.085 -1.723

**N#Cc1ocnc1Oc1ccccn1, C9H5N3O2**

Rotational constants (GHz): 1.434, 0.446, 0.397

19
N#Cc1ocnc1Oc1ccccn1 C9H5N3O2
C 1.119 -0.837 -1.880
H -1.591 -2.487 0.216
C -0.824 -2.061 -0.411
O -0.901 -0.118 0.912
N 0.602 -0.171 -0.836
C 0.711 -2.105 -2.249
H 1.157 -2.595 -3.101
C 1.208 2.095 2.373
H -0.630 -3.718 -1.749
C -1.795 2.885 0.798
C -0.236 0.961 1.367
H 2.057 2.470 2.916
C -0.660 2.250 1.345
C -0.285 -2.726 -1.495
N -2.733 3.387 0.339
H 1.887 -0.316 -2.435
C -0.329 -0.787 -0.147
O 0.280 2.998 2.005
N 0.961 0.875 2.032

**N#Cc1onnc1B(O)O/C=C\[C@@H]1OCCc2ccccc21, C14H12BN3O4**

Rotational constants (GHz): 0.461, 0.280, 0.254

34
N#Cc1onnc1B(O)O/C=C\[C@@H]1OCCc2ccccc21 C14H12BN3O4
C 2.554 -0.561 1.103
H -0.943 2.498 1.443
C 1.075 1.961 1.957
H 1.242 2.660 2.773
H -1.944 0.871 -2.933
N -2.509 0.591 2.222
C 1.068 -0.032 -1.675
O 0.352 -1.470 1.111
N -3.471 -2.129 -1.459
H 3.567 -0.703 1.457
C -1.069 1.638 -1.131
O -3.715 -1.133 -0.465
H 0.758 1.002 2.378
B -0.192 -2.247 0.144
C 0.019 1.613 -0.253
C -1.094 0.840 -2.266
C -2.592 -1.070 0.253
H -0.026 -0.627 -3.421
O 0.515 -3.219 -0.476
H 1.999 -2.421 1.941
H -1.903 2.293 -0.912
H 3.183 0.913 -0.258
C -1.678 -1.957 -0.225
C -0.018 -0.003 -2.539
O 2.325 1.818 1.295
C 1.093 0.769 -0.531
C 0.043 2.480 0.978
C 1.697 -1.531 1.406
N -2.314 -2.574 -1.290
C 2.309 0.738 0.372
H 0.006 -3.679 -1.148
H 1.907 -0.686 -1.883
H 0.299 3.504 0.698
C -2.543 -0.150 1.334

**N#Cc1onnc1NC(=O)c1ccncc1NO, C9H6N6O3**

Rotational constants (GHz): 0.839, 0.239, 0.194

24
N#Cc1onnc1NC(=O)c1ccncc1NO C9H6N6O3
N -3.235 1.922 -0.735
N 4.458 -0.200 0.743
N 2.601 -4.160 -0.751
C -0.865 0.507 -0.265
H -1.328 -0.428 -2.159
N 1.516 -3.545 -0.942
H 0.378 1.626 1.741
N -0.625 1.728 1.830
H -1.250 2.795 3.252
C -1.641 0.277 -1.403
H -2.856 2.920 1.020
N 0.550 -1.410 -0.703
H -3.416 0.831 -2.476
O 3.527 -3.282 -0.210
C 0.401 -0.224 -0.022
O 1.282 0.170 0.721
C 3.721 -1.016 0.383
C 1.641 -2.235 -0.549
O -0.918 2.999 2.374
H -0.246 -1.837 -1.146
C -1.301 1.488 0.642
C -2.502 2.158 0.344
C -2.806 0.994 -1.598
C 2.915 -2.079 -0.092

**N#Cn1c(C(F)F)c2cccc(O)c2c1C=O, C11H6F2N2O2**

Rotational constants (GHz): 0.707, 0.416, 0.275

23
N#Cn1c(C(F)F)c2cccc(O)c2c1C=O C11H6F2N2O2
C 0.423 -0.385 -1.324
F 0.442 -1.863 -3.134
H -3.065 2.540 -0.371
C -0.486 0.392 -0.616
O -0.798 0.745 3.072
C 1.554 -1.245 2.020
H -1.737 1.395 -2.100
C 0.860 -0.691 0.888
C 0.584 -0.558 -2.789
O 1.273 -0.977 3.182
H -2.605 2.218 2.033
N 1.225 -1.030 -0.415
C -1.529 1.248 -1.051
C 2.232 -1.877 -0.721
C -2.260 1.879 -0.083
H -0.148 0.030 -3.337
C -0.213 0.201 0.779
N 3.101 -2.608 -0.944
F 1.828 -0.183 -3.181
C -2.003 1.701 1.301
H -0.053 0.132 3.240
C -0.999 0.879 1.755
H 2.373 -1.941 1.795